# Calculated bond lengths and angles (gas phase, atoms numbered as in the SMILES, hydrogens last)

## COc1ccc(O)s1

bond: length (Å)
- C1-O2: 1.417
- O2-C3: 1.350
- C3:C4: 1.359
- C4:C5: 1.439
- C5:C6: 1.355
- C6-O7: 1.360
- C6:S8: 1.732
- S8:C3: 1.736

angle: value (degrees)
- C1-O2-C3: 113.9
- O2-C3-C4: 131.3
- O2-C3-S8: 115.9
- C4-C3-S8: 112.8
- C3-C4-C5: 111.9
- C4-C5-C6: 112.3
- C5-C6-O7: 130.7
- C5-C6-S8: 112.9
- O7-C6-S8: 116.4
- C6-S8-C3: 90.2

## COc1ccc(OC)s1

bond: length (Å)
- C1-O2: 1.417
- O2-C3: 1.351
- C3:C4: 1.358
- C4:C5: 1.440
- C5:C6: 1.358
- C6-O7: 1.350
- O7-C8: 1.417
- C6:S9: 1.736
- S9:C3: 1.736

angle: value (degrees)
- C1-O2-C3: 113.9
- O2-C3-C4: 131.3
- O2-C3-S9: 115.9
- C4-C3-S9: 112.8
- C3-C4-C5: 112.1
- C4-C5-C6: 112.1
- C5-C6-O7: 131.3
- C5-C6-S9: 112.8
- O7-C6-S9: 115.9
- C6-O7-C8: 113.9
- C6-S9-C3: 90.3

## CS(=O)(=O)c1ccc(C(N)=O)s1

bond: length (Å)
- C1-S2: 1.765
- S2=O3: 1.430
- S2=O4: 1.431
- S2-C5: 1.750
- C5:C6: 1.371
- C6:C7: 1.414
- C7:C8: 1.372
- C8-C9: 1.487
- C9-N10: 1.362
- C9=O11: 1.214
- C8:S12: 1.718
- S12:C5: 1.711

angle: value (degrees)
- C1-S2-O3: 107.9
- C1-S2-O4: 107.8
- C1-S2-C5: 103.7
- O3-S2-O4: 121.4
- O3-S2-C5: 107.3
- O4-S2-C5: 107.3
- S2-C5-C6: 126.6
- S2-C5-S12: 120.8
- C6-C5-S12: 112.6
- C5-C6-C7: 111.8
- C6-C7-C8: 112.5
- C7-C8-C9: 124.1
- C7-C8-S12: 112.0
- C9-C8-S12: 123.9

## CSc1ccc(C(F)(F)F)s1

bond: length (Å)
- C1-S2: 1.809
- S2-C3: 1.748
- C3:C4: 1.371
- C4:C5: 1.418
- C5:C6: 1.366
- C6-C7: 1.490
- C7-F8: 1.339
- C7-F9: 1.334
- C7-F10: 1.339
- C6:S11: 1.714
- S11:C3: 1.725

angle: value (degrees)
- C1-S2-C3: 100.1
- S2-C3-C4: 127.4
- S2-C3-S11: 121.1
- C4-C3-S11: 111.4
- C3-C4-C5: 112.7
- C4-C5-C6: 112.1
- C5-C6-C7: 126.3
- C5-C6-S11: 112.3
- C7-C6-S11: 121.4
- C6-C7-F8: 112.1
- C6-C7-F9: 110.9
- C6-C7-F10: 112.0
- F8-C7-F9: 107.5
- F8-C7-F10: 106.6

## CSc1ccc(C2CC2)s1

bond: length (Å)
- C1-S2: 1.809
- S2-C3: 1.747
- C3:C4: 1.369
- C4:C5: 1.420
- C5:C6: 1.369
- C6-C7: 1.478
- C7-C8: 1.508
- C8-C9: 1.501
- C6:S10: 1.723
- S10:C3: 1.727
- C9-C7: 1.502

angle: value (degrees)
- C1-S2-C3: 100.2
- S2-C3-C4: 127.8
- S2-C3-S10: 121.4
- C4-C3-S10: 110.8
- C3-C4-C5: 112.8
- C4-C5-C6: 113.3
- C5-C6-C7: 128.7
- C5-C6-S10: 110.6
- C7-C6-S10: 120.7
- C6-C7-C8: 119.7
- C6-C7-C9: 119.4
- C8-C7-C9: 59.8
- C7-C8-C9: 59.9
- C8-C9-C7: 60.3

## CSc1ccc(N(C)C)s1

bond: length (Å)
- C1-S2: 1.810
- S2-C3: 1.741
- C3:C4: 1.366
- C4:C5: 1.421
- C5:C6: 1.376
- C6-N7: 1.383
- N7-C8: 1.451
- N7-C9: 1.448
- C6:S10: 1.735
- S10:C3: 1.737

angle: value (degrees)
- C1-S2-C3: 100.9
- S2-C3-C4: 128.3
- S2-C3-S10: 121.0
- C4-C3-S10: 110.6
- C3-C4-C5: 113.8
- C4-C5-C6: 112.6
- C5-C6-N7: 128.2
- C5-C6-S10: 110.9
- N7-C6-S10: 120.8
- C6-N7-C8: 116.6
- C6-N7-C9: 114.9
- C8-N7-C9: 114.5
- C6-S10-C3: 92.1